## Enthalpies of homolysis (calculated, gas phase, 298.15 K, from a machine-learned potential, ±2 kJ/mol)

### C=Cc1cc(C#N)cc(OC)n1

bond	radicals formed	enthalpy of homolysis (kJ/mol)
C-C	vinyl radical ([CH]=C) + COc1cc(C#N)c[c]n1	478.5
C-C	C=Cc1c[c]cc(OC)n1 + [C]#N	550.7
C-O	C=Cc1cc(C#N)c[c]n1 + methoxy radical (C[O])	440.3
C-O	C=Cc1cc(C#N)cc([O])n1 + methyl radical ([CH3])	318.7
C-H	[CH]=Cc1cc(C#N)cc(OC)n1 + hydrogen atom ([H])	469.1
C-H	C=[C]c1cc(C#N)cc(OC)n1 + hydrogen atom ([H])	443.0
C-H	C=Cc1[c]c(C#N)cc(OC)n1 + hydrogen atom ([H])	486.4
C-H	C=Cc1cc(C#N)[c]c(OC)n1 + hydrogen atom ([H])	488.9
C-H	[CH2]Oc1cc(C#N)cc(C=C)n1 + hydrogen atom ([H])	414.0

### C=CC(NC=CC(C)=O)C(N)=O

bond	radicals formed	enthalpy of homolysis (kJ/mol)
C-C	vinyl radical ([CH]=C) + CC(=O)C=CN[CH]C(N)=O	361.2
C-N	C=C[CH]C(N)=O + CC(=O)C=C[NH]	256.9
C-N	C=CC([NH])C(N)=O + [CH]=CC(C)=O	455.0
C-C	[CH]=CNC(C=C)C(N)=O + acetyl radical (C[C]=O)	444.0
C-C	C=CC(NC=C[C]=O)C(N)=O + methyl radical ([CH3])	357.6
C-C	C=C[CH]NC=CC(C)=O + N[C]=O	270.9
C-N	C=CC([C]=O)NC=CC(C)=O + amino radical ([NH2])	423.8
C-H	[CH]=CC(NC=CC(C)=O)C(N)=O + hydrogen atom ([H])	467.9
C-H	C=[C]C(NC=CC(C)=O)C(N)=O + hydrogen atom ([H])	464.9
C-H	C=C[C](NC=CC(C)=O)C(N)=O + hydrogen atom ([H])	322.3
N-H	C=CC([N]C=CC(C)=O)C(N)=O + hydrogen atom ([H])	393.0
C-H	C=CC(N[C]=CC(C)=O)C(N)=O + hydrogen atom ([H])	448.4
C-H	C=CC(NC=[C]C(C)=O)C(N)=O + hydrogen atom ([H])	483.0
C-H	[CH2]C(=O)C=CNC(C=C)C(N)=O + hydrogen atom ([H])	400.1
N-H	C=CC(NC=CC(C)=O)C([NH])=O + hydrogen atom ([H])	477.5

### NCCC(O)CC=O

bond	radicals formed	enthalpy of homolysis (kJ/mol)
C-N	amino radical ([NH2]) + [CH2]CC(O)CC=O	361.0
C-C	[CH2]N + [CH2]C(O)CC=O	352.2
C-C	[CH2]CN + O=CC[CH]O	367.6
C-O	NCC[CH]CC=O + hydroxyl radical ([OH])	407.7
C-C	NCC[CH]O + [CH2]C=O	326.2
C-C	[CH2]C(O)CCN + formyl radical ([CH]=O)	352.6
N-H	[NH]CCC(O)CC=O + hydrogen atom ([H])	419.6
C-H	N[CH]CC(O)CC=O + hydrogen atom ([H])	386.1
C-H	NC[CH]C(O)CC=O + hydrogen atom ([H])	421.9
C-H	NCC[C](O)CC=O + hydrogen atom ([H])	381.7
O-H	NCCC([O])CC=O + hydrogen atom ([H])	454.2
C-H	NCCC(O)[CH]C=O + hydrogen atom ([H])	387.6
C-H	NCCC(O)C[C]=O + hydrogen atom ([H])	370.3

### CSc1cccc(C(=O)OCC(C)=O)c1

bond	radicals formed	enthalpy of homolysis (kJ/mol)
C-S	methyl radical ([CH3]) + CC(=O)COC(=O)c1cccc([S])c1	287.0
C-S	C[S] + CC(=O)COC(=O)c1c[c]ccc1	363.5
C-C	CSc1c[c]ccc1 + CC(=O)CO[C]=O	456.6
C-O	CSc1cccc([C]=O)c1 + CC(=O)C[O]	415.4
C-O	CSc1cccc(C([O])=O)c1 + [CH2]C(C)=O	342.7
C-C	[CH2]OC(=O)c1cccc(SC)c1 + acetyl radical (C[C]=O)	339.7
C-C	CSc1cccc(C(=O)OC[C]=O)c1 + methyl radical ([CH3])	357.4
C-H	[CH2]Sc1cccc(C(=O)OCC(C)=O)c1 + hydrogen atom ([H])	395.5
C-H	CSc1[c]ccc(C(=O)OCC(C)=O)c1 + hydrogen atom ([H])	474.3
C-H	CSc1c[c]cc(C(=O)OCC(C)=O)c1 + hydrogen atom ([H])	472.4
C-H	CSc1cc[c]c(C(=O)OCC(C)=O)c1 + hydrogen atom ([H])	478.5
C-H	CSc1cccc(C(=O)O[CH]C(C)=O)c1 + hydrogen atom ([H])	374.7
C-H	[CH2]C(=O)COC(=O)c1cccc(SC)c1 + hydrogen atom ([H])	407.4
C-H	CSc1[c]c(C(=O)OCC(C)=O)ccc1 + hydrogen atom ([H])	477.7